**Acidities of C#CCC(C)(C)CC, calculated (gas phase, 298.15 K, ±0.5 kcal/mol)**

ion formed,atom,deprotonation enthalpy (kcal/mol)
[C-]#CCC(C)(C)CC,C,378.6